Geometry (computed, gas phase, Å, at the energy minimum):

CCN1[C@@H](OC)[C@@H]2SC[C@@H](NC)[C@@H](C(F)F)[C@@H]2O[C@@H]1C(F)(F)OC, C14H24F4N2O3S

Rotational constants (GHz): 0.317, 0.164, 0.136

48
C14H24F4N2O3S
H -2.70 0.49 0.97
O -0.30 0.05 1.37
H -3.17 -2.87 -3.26
H 1.39 -1.14 1.41
O 1.24 1.88 -1.76
H -3.67 -1.20 -3.51
C -3.58 -1.99 -2.76
H 0.48 2.09 0.12
H -2.11 -1.40 2.41
C -3.32 0.79 -1.51
H -3.48 0.65 -2.58
H 1.45 -1.52 -0.93
C -2.69 -1.53 1.50
H -4.16 1.36 -1.12
C 0.69 1.31 -0.62
H 4.71 0.76 3.55
H 3.88 -1.92 -1.09
F -2.39 -2.77 1.00
F 1.04 0.31 3.60
H 2.61 3.21 -2.42
F -4.01 -1.56 1.82
C -2.43 -0.45 0.48
C -3.26 -0.57 -0.80
C 3.69 1.11 3.59
C 2.27 2.80 -1.47
H -4.28 -0.84 -0.52
H 3.25 0.86 4.56
H -0.46 0.03 -1.91
F 1.44 2.01 2.34
H 2.21 -0.24 -1.86
C -0.60 0.60 -0.99
C 1.10 -0.09 1.27
H -4.59 -2.23 -2.40
H -2.48 -2.41 -1.13
S -1.87 1.86 -1.26
C 2.14 -0.67 -0.86
H 3.65 2.19 3.43
H 1.89 3.61 -0.84
C 1.68 0.68 2.46
H 3.47 -1.58 0.59
N -2.68 -1.59 -1.69
H -0.57 -1.36 -0.11
H 4.21 -0.32 -0.40
H 3.10 2.32 -0.95
N 1.63 0.38 0.02
C 3.51 -1.16 -0.41
O 3.00 0.42 2.54
C -0.94 -0.37 0.16

CCN1[C@@H](OC)[C@H]2SC[C@@H](NC)[C@H](C(F)F)[C@@H]2O[C@@H]1C(F)(F)OC, C14H24F4N2O3S

Rotational constants (GHz): 0.321, 0.162, 0.137

48
C14H24F4N2O3S
C -0.16 0.65 0.57
C -0.12 -3.00 -2.95
C 3.72 -2.49 -1.75
C -2.11 2.18 1.68
H -0.02 -2.86 -4.03
H 0.36 -1.75 1.05
H -2.89 2.86 2.03
H 0.88 4.86 3.60
F 1.27 3.91 -0.40
C -1.67 -1.11 -0.30
H -2.70 -3.05 2.10
H 4.03 -2.08 -2.70
F -0.31 2.87 -1.48
C 0.63 -1.47 0.03
H -1.95 1.44 2.47
H -1.09 3.80 0.75
H -1.16 0.68 -1.31
H -0.35 0.26 1.58
H 4.47 -2.28 -0.98
O -1.98 -1.52 1.00
F 2.79 -1.98 0.77
N -0.33 3.42 2.70
O 0.93 -0.08 0.01
C 0.25 2.10 0.70
H 0.29 5.35 1.99
H 0.78 -3.50 -2.59
S -2.81 1.40 0.22
F 1.69 -3.55 -0.22
C -0.83 2.96 1.41
H 0.50 -0.99 -2.48
C 1.93 -2.21 -0.26
C 0.65 4.51 2.60
C -0.32 -1.67 -2.26
H -1.22 -1.20 -2.65
H 1.14 2.10 1.34
H -2.50 -1.35 -0.98
H 1.46 2.06 -1.11
C 0.72 2.68 -0.61
N -0.49 -1.83 -0.80
H -1.11 3.75 3.25
C -2.48 -2.84 1.06
O 2.48 -1.84 -1.43
H -0.97 -3.66 -2.76
H -1.75 -3.56 0.68
C -1.40 0.39 -0.29
H 3.57 -3.57 -1.84
H -3.40 -2.93 0.47
H 1.57 4.14 2.15

CCN1[C@@H]2C[C@@H](S)C[C@@H]2[C@H]2[C@@H](C)[C@@H](NC)[C@@H](NN)S[C@@H]21, C14H28N4S2

Rotational constants (GHz): 0.437, 0.189, 0.152

48
C14H28N4S2
H 0.19 2.44 -3.20
H 1.55 -2.11 0.02
H -3.75 1.14 -0.17
H 4.17 0.25 -2.74
H -1.14 0.39 -0.88
H -1.35 -1.96 0.83
H -2.64 -0.53 3.66
C -2.16 2.27 0.82
C 1.51 0.80 -1.88
C -0.48 0.69 -0.05
C -0.34 -1.67 2.74
H -2.70 2.47 1.75
S 0.68 1.93 -0.68
N 0.76 0.52 -3.09
H -1.57 3.17 0.60
H 1.18 1.94 -4.40
H 2.70 -0.16 -0.43
C 0.96 -1.36 -0.51
H -0.77 -1.52 -1.86
S -0.35 -0.94 5.39
C -3.16 2.05 -0.32
C 2.02 -0.49 -1.22
H -3.85 2.89 -0.37
C -0.49 -0.45 3.65
C 0.03 -2.13 -1.45
H -2.65 1.97 -1.28
H -2.83 -0.21 1.32
C 0.24 -0.51 0.53
H -0.97 -2.48 3.12
H 0.99 -0.10 1.21
H -0.45 0.29 5.91
H 2.32 -1.34 -3.02
H 4.66 -1.41 -3.10
H -0.44 -2.95 -0.92
C -1.85 0.11 3.24
H -0.09 0.02 -2.88
C -0.85 -1.17 1.39
H 2.38 1.39 -2.19
N 0.38 1.67 -3.84
C -1.83 -0.01 1.71
H 0.29 0.28 3.43
H 0.59 -2.56 -2.27
N -1.24 1.18 1.09
N 2.81 -1.30 -2.14
C 4.15 -0.78 -2.37
H 0.69 -2.04 2.70
H -2.02 1.13 3.58
H 4.72 -0.82 -1.44

CCN1[C@@H]2C[C@@H](S)C[C@H]2[C@@H]2[C@@H](C)[C@@H](NC)[C@@H](NN)S[C@@H]21, C14H28N4S2

Rotational constants (GHz): 0.482, 0.181, 0.148

48
C14H28N4S2
H -2.78 0.45 1.88
H -2.39 2.71 0.98
C 1.86 0.63 -2.32
H -0.01 2.02 0.91
S 2.05 -0.37 1.04
H -0.34 0.15 2.41
C 0.81 -0.19 -0.28
C -0.88 -4.14 1.17
C -0.84 -0.50 1.69
H 0.14 3.70 -2.31
H -0.66 1.40 -1.97
C -1.37 3.71 -0.71
H -1.33 -0.36 -0.41
S -2.54 4.39 -1.92
H 3.17 2.33 -2.34
H 2.86 -3.07 2.30
H 2.71 -2.57 -0.01
N 1.99 -3.06 1.79
C -0.60 0.08 0.29
H -1.25 4.53 -0.00
H 0.83 3.71 -0.67
H -0.55 -2.32 2.78
C 2.49 1.82 -3.02
H 3.04 1.49 -3.89
H -1.64 -4.18 1.96
H -2.67 1.95 -0.58
H 2.64 -0.10 -2.07
C 1.33 -1.78 1.99
H 0.03 -4.60 1.56
H 0.81 -1.10 -0.89
H 1.44 -3.57 -0.02
C -0.20 -1.89 1.84
H 1.15 0.13 -3.00
C 0.00 1.80 -1.18
C -1.92 2.45 0.03
C -0.67 1.59 0.16
H -2.87 -1.22 1.36
H -2.50 -0.85 3.04
H 1.52 -1.50 3.03
C -2.33 -0.53 2.01
C 0.02 3.32 -1.30
H -1.23 -4.72 0.32
H 1.73 2.53 -3.35
N -0.59 -2.77 0.74
H -2.61 3.29 -2.69
N 1.20 0.99 -1.07
N 2.32 -3.40 0.44
H -1.42 -2.40 0.30

CCN1[C@@H]2C[C@@H](S)C[C@H]2[C@@H]2[C@H](C)[C@H](NC)[C@H](NN)S[C@H]21, C14H28N4S2

Rotational constants (GHz): 0.439, 0.189, 0.147

48
C14H28N4S2
H 2.15 -0.22 0.74
S -0.13 2.04 -1.44
H 1.66 -1.91 0.95
C -2.91 -2.10 1.98
C -0.35 0.96 0.01
N 2.50 1.68 -0.94
N -1.58 1.24 0.77
C -0.79 3.36 1.75
H 2.75 -2.69 -2.17
H 1.93 -2.28 -3.69
H -0.43 -1.01 1.65
C 1.47 1.32 -1.90
H -1.26 -3.28 1.11
H 0.53 1.12 0.64
N 2.92 3.04 -1.02
C 0.96 -1.04 -0.89
S -4.50 -2.77 1.43
C -1.09 -1.10 0.78
H 3.70 -2.19 -3.56
H 0.17 3.34 1.25
H -5.18 -2.55 2.56
C 2.77 -2.02 -3.03
H 1.68 1.77 -2.89
H -2.26 2.02 2.56
H 0.65 -0.36 -2.89
N 2.73 -0.63 -2.58
H -1.09 -0.58 -1.28
C -2.91 -0.56 2.20
H 2.92 3.35 -2.00
C -2.20 -0.08 0.95
H 2.99 -0.04 -3.36
H -0.67 3.89 2.70
H -2.32 -0.32 3.09
H -3.91 -0.16 2.33
H -2.64 -2.61 2.90
H -0.60 1.42 2.65
C -1.31 1.96 2.01
C 1.42 -0.20 -2.11
H 2.95 -1.47 -0.17
H 0.78 -2.05 -1.28
C -1.86 -2.41 0.87
C 1.99 -1.16 0.23
H 2.21 3.59 -0.56
H 3.31 1.10 -1.11
H -2.36 -2.60 -0.08
H -2.90 -0.23 0.12
C -0.40 -0.51 -0.43
H -1.49 3.92 1.12

CCN1[C@@H]2N[C@@H]2C[C@]1(C(=O)O)N(C)c1nnco1, C10H15N5O3

Rotational constants (GHz): 0.703, 0.390, 0.356

33
C10H15N5O3
O 2.25 -0.20 2.09
H -0.53 0.71 2.59
H 2.03 -4.69 -0.37
C 0.95 -1.78 0.03
N 0.89 -0.49 -0.37
C 1.11 0.16 1.97
N 0.37 -2.34 1.05
H 2.45 0.03 -1.72
H 1.93 1.85 -0.44
C -0.05 2.76 -0.23
C 1.54 -3.81 0.00
C -1.93 -0.30 0.58
N -0.81 2.13 -1.34
H -0.01 3.83 -0.16
N 0.79 -3.68 1.03
H 1.17 -1.01 -2.37
H -1.38 -1.18 -1.33
C -2.25 -0.74 -0.84
H -3.03 -1.49 -0.81
H -1.36 2.85 -1.81
H 1.49 2.36 1.18
H -2.59 0.09 -1.45
H -1.57 -1.14 1.17
H -2.84 0.06 1.05
H 0.82 0.69 -2.08
C -1.27 2.01 0.07
C 0.50 0.52 0.59
O 1.70 -2.65 -0.70
C 1.37 -0.17 -1.71
N -0.95 0.79 0.73
O 0.31 0.43 3.00
H -2.21 2.47 0.35
C 1.10 1.92 0.26